Computed geometry and vibrations of C#C[C@]12C[C@@H](P(C)C)CCC[C@@H]1CCCCN2, C15H26NP (isolated molecules, Å, at the energy minimum)

Frequencies (harmonic, cm-1): 48, 52, 90, 108, 118, 134, 145, 163, 183, 198, 214, 228, 246, 263, 266, 277, 299, 318, 330, 358, 374, 387, 441, 452, 506, 512, 534, 601, 620, 639, 650, 654, 689, 724, 736, 774, 802, 808, 827, 845, 862, 873, 892, 919, 927, 943, 950, 964, 966, 981, 1011, 1048, 1067, 1097, 1103, 1107, 1118, 1127, 1154, 1163, 1194, 1199, 1209, 1244, 1246, 1261, 1281, 1293, 1311, 1314, 1317, 1329, 1332, 1349, 1364, 1378, 1382, 1386, 1391, 1396, 1400, 1406, 1413, 1463, 1466, 1473, 1480, 1482, 1486, 1488, 1493, 1497, 1502, 1511, 1516, 1522, 2151, 2983, 3009, 3010, 3015, 3018, 3020, 3025, 3026, 3031, 3032, 3033, 3043, 3056, 3057, 3060, 3068, 3071, 3077, 3081, 3089, 3108, 3112, 3125, 3130, 3456, 3526
Zero-point energy: 241.7 kcal/mol
Entropy at 298.15 K (vibrations below 60 cm^-1 counted as 60): 564.1 J/(mol K)
Rotational constants (GHz): 0.762, 0.286, 0.241

43
C#C[C@]12C[C@@H](P(C)C)CCC[C@@H]1CCCCN2
C 0.695 -1.509 0.524
H -0.203 -2.254 2.299
P -2.875 1.589 -1.190
C -0.446 -1.499 1.549
H -4.715 1.422 0.409
C 3.270 -1.913 0.383
C -2.620 -0.622 0.470
C 3.779 -0.606 -0.213
H 1.672 2.869 1.324
C -1.787 3.068 -1.293
C 3.027 -0.135 -1.458
H 4.833 -0.704 -0.481
C 1.086 0.946 0.270
C -1.820 -1.830 0.960
C 1.394 1.971 0.830
H -1.321 1.088 0.579
H 1.894 -2.640 1.851
N 1.646 -0.610 -1.536
H 1.251 -0.262 -2.399
H 3.727 0.164 0.558
H -0.970 -1.007 -1.575
C -1.779 0.468 -0.197
H 3.516 -0.537 -2.347
C -3.994 2.192 0.139
H 3.082 -2.645 -0.405
H -0.946 2.882 -1.960
H 0.534 -2.360 -0.146
H -3.395 -0.967 -0.222
H 3.095 0.958 -1.514
H -3.142 -0.175 1.318
H -1.680 -2.539 0.141
H 4.056 -2.325 1.020
H -2.420 -2.351 1.707
H -0.469 -0.543 2.082
H -4.549 3.052 -0.234
H -0.491 0.642 -1.916
H -2.360 3.899 -1.705
H -1.399 3.351 -0.313
H -3.438 2.491 1.030
H 2.191 -0.918 1.953
C 0.713 -0.293 -0.438
C 2.022 -1.739 1.247
C -0.666 -0.069 -1.104